Proton affinities (computed, isolated molecules, 298.15 K, ±1.9 kJ/mol):

O=C(O)N(CO)C(F)F

| ion formed | atom | proton affinity (kJ/mol) |
| --- | --- | --- |
| OCN(C(O)=[OH+])C(F)F | O | 815 |
| O=C([OH2+])N(CO)C(F)F | O | 700 |

NN1CCCCC1=O

| ion formed | atom | proton affinity (kJ/mol) |
| --- | --- | --- |
| NN1CCCCC1=[OH+] | O | 930 |
| [NH3+]N1CCCCC1=O | N | 890 |

SC1NC1(S)Br

| ion formed | atom | proton affinity (kJ/mol) |
| --- | --- | --- |
| SC1[NH2+]C1(S)Br | N | 868 |
| SC1(Br)NC1[SH2+] | S | 782 |
| SC1NC1([SH2+])Br | S | 755 |